# Calculated conformers (isolated molecules, atoms numbered as in the SMILES, hydrogens last, from a machine-learned potential, ±0.004 eV)

## O=C(/C=C/C1CCC1)OCc1ccccc1

| conformer | shape | relative energy (eV) |
| --- | --- | --- |
| 1 | O1-C2-C3-C4 1°; C3-C4-C5-C6 131°; O1-C2-O9-C10 1°; C2-O9-C10-C11 88°; O9-C10-C11-C12 88° | 0.000 |
| 2 | O1-C2-C3-C4 1°; C3-C4-C5-C6 -116°; O1-C2-O9-C10 -2°; C2-O9-C10-C11 -83°; O9-C10-C11-C12 -76° | 0.010 |
| 3 | O1-C2-C3-C4 -1°; C3-C4-C5-C6 128°; O1-C2-O9-C10 0°; C2-O9-C10-C11 -179°; O9-C10-C11-C12 79° | 0.024 |
| 4 | O1-C2-C3-C4 180°; C3-C4-C5-C6 -129°; O1-C2-O9-C10 0°; C2-O9-C10-C11 -178°; O9-C10-C11-C12 77° | 0.040 |

## O=C(/C=C\C1CCC1)OCc1ccco1

| conformer | shape | relative energy (eV) |
| --- | --- | --- |
| 1 | O1-C2-C3-C4 3°; C3-C4-C5-C6 -123°; O1-C2-O9-C10 0°; C2-O9-C10-C11 -178°; O9-C10-C11-C12 106° | 0.000 |
| 2 | O1-C2-C3-C4 -6°; C3-C4-C5-C6 91°; O1-C2-O9-C10 0°; C2-O9-C10-C11 -176°; O9-C10-C11-C12 103° | 0.010 |
| 3 | O1-C2-C3-C4 -177°; C3-C4-C5-C6 84°; O1-C2-O9-C10 4°; C2-O9-C10-C11 82°; O9-C10-C11-C12 -96° | 0.028 |
| 4 | O1-C2-C3-C4 165°; C3-C4-C5-C6 -159°; O1-C2-O9-C10 -4°; C2-O9-C10-C11 -81°; O9-C10-C11-C12 97° | 0.029 |
| 5 | O1-C2-C3-C4 -8°; C3-C4-C5-C6 87°; O1-C2-O9-C10 2°; C2-O9-C10-C11 81°; O9-C10-C11-C12 -93° | 0.036 |

## O=C(/C=C/[C@@H]1CO1)OCBr

| conformer | shape | relative energy (eV) |
| --- | --- | --- |
| 1 | O1-C2-C3-C4 -1°; C3-C4-C5-C6 -149°; O1-C2-O8-C9 -2°; C2-O8-C9-Br10 -85° | 0.000 |
| 2 | O1-C2-C3-C4 177°; C3-C4-C5-C6 -149°; O1-C2-O8-C9 -4°; C2-O8-C9-Br10 -85° | 0.023 |
| 3 | O1-C2-C3-C4 0°; C3-C4-C5-C6 68°; O1-C2-O8-C9 0°; C2-O8-C9-Br10 -180° | 0.092 |
| 4 | O1-C2-C3-C4 -179°; C3-C4-C5-C6 69°; O1-C2-O8-C9 0°; C2-O8-C9-Br10 179° | 0.108 |

## O=C(/C=C\[C@@H]1CO1)OCC(F)(F)F

| conformer | shape | relative energy (eV) |
| --- | --- | --- |
| 1 | O1-C2-C3-C4 5°; C3-C4-C5-C6 -140°; O1-C2-O8-C9 0°; C2-O8-C9-C10 175°; O8-C9-C10-F11 180° | 0.000 |
| 2 | O1-C2-C3-C4 6°; C3-C4-C5-C6 -140°; O1-C2-O8-C9 3°; C2-O8-C9-C10 103°; O8-C9-C10-F11 61° | 0.007 |
| 3 | O1-C2-C3-C4 6°; C3-C4-C5-C6 -139°; O1-C2-O8-C9 -3°; C2-O8-C9-C10 -103°; O8-C9-C10-F11 -61° | 0.010 |
| 4 | O1-C2-C3-C4 -173°; C3-C4-C5-C6 -136°; O1-C2-O8-C9 1°; C2-O8-C9-C10 177°; O8-C9-C10-F11 -180° | 0.053 |

## O=C(/C=C/[C@@H]1CO1)OCC1CC1

| conformer | shape | relative energy (eV) |
| --- | --- | --- |
| 1 | O1-C2-C3-C4 1°; C3-C4-C5-C6 69°; O1-C2-O8-C9 2°; C2-O8-C9-C10 95°; O8-C9-C10-C11 -84° | 0.000 |
| 2 | O1-C2-C3-C4 0°; C3-C4-C5-C6 -149°; O1-C2-O8-C9 0°; C2-O8-C9-C10 -179°; O8-C9-C10-C11 -83° | 0.001 |
| 3 | O1-C2-C3-C4 1°; C3-C4-C5-C6 68°; O1-C2-O8-C9 0°; C2-O8-C9-C10 179°; O8-C9-C10-C11 -152° | 0.009 |
| 4 | O1-C2-C3-C4 2°; C3-C4-C5-C6 70°; O1-C2-O8-C9 -1°; C2-O8-C9-C10 -178°; O8-C9-C10-C11 36° | 0.045 |

## O=C(/C=C/[C@@H]1CO1)OC[SiH3]

| conformer | shape | relative energy (eV) |
| --- | --- | --- |
| 1 | O1-C2-C3-C4 0°; C3-C4-C5-C6 69°; O1-C2-O8-C9 -2°; C2-O8-C9-Si10 49° | 0.000 |
| 2 | O1-C2-C3-C4 1°; C3-C4-C5-C6 69°; O1-C2-O8-C9 0°; C2-O8-C9-Si10 -179° | 0.024 |
| 3 | O1-C2-C3-C4 -1°; C3-C4-C5-C6 68°; O1-C2-O8-C9 1°; C2-O8-C9-Si10 87° | 0.035 |
| 4 | O1-C2-C3-C4 1°; C3-C4-C5-C6 68°; O1-C2-O8-C9 0°; C2-O8-C9-Si10 -87° | 0.036 |
| 5 | O1-C2-C3-C4 175°; C3-C4-C5-C6 66°; O1-C2-O8-C9 -1°; C2-O8-C9-Si10 -87° | 0.072 |